# Effects of one substituent (computed, isolated molecules, 298.15 K, machine-learned potential, ±0.02 eV)

## Bond dissociation enthalpy

substituent      molecule               product                         bond dissociation enthalpy (eV)
tert-butyl       CON1CCC(C(C)(C)C)C1    CON1[CH]C(C(C)(C)C)CC1 + [H]    4.007
methylsulfonyl   CON1CCC(S(C)(=O)=O)C1  CON1[CH]C(S(C)(=O)=O)CC1 + [H]  4.023
mercapto         CON1CCC(S)C1           CON1[CH]C(S)CC1 + [H]           4.048
methoxycarbonyl  COC(=O)C1CCN(OC)C1     COC(=O)C1[CH]N(OC)CC1 + [H]     4.101
ethynyl          C#CC1CCN(OC)C1         C#CC1[CH]N(OC)CC1 + [H]         4.106

## Deprotonation enthalpy

substituent    molecule                    product                        deprotonation enthalpy (eV)
carboxy        NC(Cc1ccccc1)C(=O)OCC(=O)O  N[C-](Cc1ccccc1)C(=O)OCC(=O)O  15.209
hydroxymethyl  NC(Cc1ccccc1)C(=O)OCCO      N[C-](Cc1ccccc1)C(=O)OCCO      15.502
formyl         NC(Cc1ccccc1)C(=O)OCC=O     N[C-](Cc1ccccc1)C(=O)OCC=O     15.519
mercapto       NC(Cc1ccccc1)C(=O)OCS       N[C-](Cc1ccccc1)C(=O)OCS       15.592
aminomethyl    NCCOC(=O)C(N)Cc1ccccc1      NCCOC(=O)[C-](N)Cc1ccccc1      15.862

substituent      molecule          product              deprotonation enthalpy (eV)
trifluoromethyl  N#CC(N)CC(F)(F)F  N#C[C-](N)CC(F)(F)F  15.746
cyanomethyl      N#CCCC(N)C#N      N#CCC[C-](N)C#N      15.757
allyl            C=CCCC(N)C#N      C=CCC[C-](N)C#N      16.231
cyclopropyl      N#CC(N)CC1CC1     N#C[C-](N)CC1CC1     16.305
methyl           CCC(N)C#N         CC[C-](N)C#N         16.353